## Bonds broken and formed (computed, isolated molecules, 298.15 K, bond dissociation enthalpies in kcal/mol, ±0.5 kcal/mol)

CN(C)CC=CCC(=O)OO + water (O) → hydrogen peroxide (OO) + CN(C)CC=CCC(=O)O: ΔH 2.4 kcal/mol
  broken: O-O in CN(C)CC=CCC(=O)OO 45.8, O-H in water (O) 118.6
  formed: O-O in hydrogen peroxide (OO) 50.1, O-H in CN(C)CC=CCC(=O)O 111.9